# Geometry and vibrations of O=C(O)/C=C/C=C\C=C\S, C7H8O2S, computed (isolated molecules, Å, at the energy minimum)

18
O=C(O)/C=C/C=C\C=C\S
S 1.302 -0.763 4.454
H -0.859 0.441 0.001
H 0.109 -0.097 1.824
H 0.128 -0.165 4.222
C -0.893 0.497 -2.071
C -2.206 1.158 -2.088
C -0.315 0.184 -0.899
H 2.730 -1.437 2.678
H -0.426 0.279 -3.021
C 1.071 -0.578 1.699
H 2.546 -1.287 0.304
H -3.488 1.824 -3.266
C 1.579 -0.801 0.366
H 1.473 -0.697 -1.723
C 0.969 -0.465 -0.794
O -2.857 1.470 -1.121
O -2.629 1.391 -3.350
C 1.766 -0.954 2.787

Vibrational wavenumbers, cm⁻¹: 41, 53, 110, 121, 151, 186, 219, 263, 290, 321, 418, 453, 471, 603, 647, 653, 731, 789, 820, 840, 885, 945, 953, 970, 991, 1021, 1053, 1144, 1191, 1243, 1272, 1288, 1308, 1344, 1384, 1453, 1601, 1652, 1676, 1792, 2702, 3154, 3168, 3173, 3175, 3188, 3201, 3778
Zero-point energy: 84.2 kcal/mol
Entropy at 298.15 K (vibrations below 60 cm^-1 counted as 60): 437.7 J/(mol K)
Rotational constants (GHz): 2.846, 0.325, 0.292